## Conformers (calculated, isolated molecules, atoms numbered as in the SMILES, hydrogens last, machine-learned potential, ±0.1 kcal/mol)

### CCOB(O)N1C[C@@H]([C@H](C)[C@]2(C(F)F)CCCCN2)c2scnc21

conformer	shape	energy above the lowest (kcal/mol)
1	C1-C2-O3-B4 179°; C2-O3-B4-O5 1°; O3-B4-O5-H30 179°; O3-B4-N6-C7 4°; C7-C8-C9-C10 -173°; C9 on C11 equatorial; C12 on C11 axial; hydrogen bond O5-H···N23 2.09 Å	0.00
2	C1-C2-O3-B4 -85°; C2-O3-B4-O5 -1°; O3-B4-O5-H30 180°; O3-B4-N6-C7 -2°; C7-C8-C9-C10 44°; C9 on C11 equatorial; C12 on C11 axial; hydrogen bond O5-H···N23 2.08 Å	0.56
3	C1-C2-O3-B4 -177°; C2-O3-B4-O5 -1°; O3-B4-O5-H30 178°; O3-B4-N6-C7 -7°; C7-C8-C9-C10 -164°; C9 on C11 axial; C12 on C11 equatorial; hydrogen bond O5-H···N23 2.09 Å	0.87
4	C1-C2-O3-B4 172°; C2-O3-B4-O5 -2°; O3-B4-O5-H30 179°; O3-B4-N6-C7 -3°; C7-C8-C9-C10 44°; C9 on C11 axial; C12 on C11 equatorial; hydrogen bond O5-H···N23 2.08 Å	1.99
5	C1-C2-O3-B4 123°; C2-O3-B4-O5 156°; O3-B4-O5-H30 -4°; O3-B4-N6-C7 171°; C7-C8-C9-C10 47°; C9 on C11 equatorial; C12 on C11 axial	7.69

### CCOB(O)c1c(N(O)[C@@H](C#N)[C@H](O)OC)oc(Br)c1NC

conformer	shape	energy above the lowest (kcal/mol)
1	C1-C2-O3-B4 179°; C2-O3-B4-O5 1°; O3-B4-O5-H28 -174°; O3-B4-C6-C7 -162°; C6-C7-N8-O9 117°; hydrogen bond O5-H···O15 2.07 Å; hydrogen bond N21-H···O3 2.14 Å	0.00
2	C1-C2-O3-B4 179°; C2-O3-B4-O5 -2°; O3-B4-O5-H28 176°; O3-B4-C6-C7 -14°; C6-C7-N8-O9 49°; hydrogen bond O9-H···O3 1.84 Å	4.67
3	C1-C2-O3-B4 -133°; C2-O3-B4-O5 168°; O3-B4-O5-H28 177°; O3-B4-C6-C7 133°; C6-C7-N8-O9 132°	7.81
4	C1-C2-O3-B4 -87°; C2-O3-B4-O5 3°; O3-B4-O5-H28 0°; O3-B4-C6-C7 20°; C6-C7-N8-O9 159°	8.55
5	C1-C2-O3-B4 133°; C2-O3-B4-O5 169°; O3-B4-O5-H28 -2°; O3-B4-C6-C7 -50°; C6-C7-N8-O9 -62°; hydrogen bond O9-H···O15 2.28 Å	9.01

### CCOB(O)c1nc(OC2CCCCCCC2)no1

conformer	shape	energy above the lowest (kcal/mol)
1	C1-C2-O3-B4 90°; C2-O3-B4-O5 179°; O3-B4-O5-H25 -179°; O3-B4-C6-N7 -7°; N7-C8-O9-C10 12°	0.00
2	C1-C2-O3-B4 -85°; C2-O3-B4-O5 179°; O3-B4-O5-H25 -180°; O3-B4-C6-N7 -2°; N7-C8-O9-C10 4°	0.26
3	C1-C2-O3-B4 -180°; C2-O3-B4-O5 -179°; O3-B4-O5-H25 0°; O3-B4-C6-N7 2°; N7-C8-O9-C10 -178°	1.06
4	C1-C2-O3-B4 129°; C2-O3-B4-O5 -180°; O3-B4-O5-H25 180°; O3-B4-C6-N7 -180°; N7-C8-O9-C10 -180°	1.41
5	C1-C2-O3-B4 -87°; C2-O3-B4-O5 -2°; O3-B4-O5-H25 0°; O3-B4-C6-N7 179°; N7-C8-O9-C10 -18°	4.94

### CCOB(O)c1nnn(C(F)F)c1/C=N/O

conformer	shape	energy above the lowest (kcal/mol)
1	C1-C2-O3-B4 -169°; C2-O3-B4-O5 0°; O3-B4-O5-H22 180°; O3-B4-C6-N7 -180°; N8-N9-C10-F11 -120°	0.00
2	C1-C2-O3-B4 178°; C2-O3-B4-O5 0°; O3-B4-O5-H22 -180°; O3-B4-C6-N7 180°; N8-N9-C10-F11 64°	0.15
3	C1-C2-O3-B4 -179°; C2-O3-B4-O5 180°; O3-B4-O5-H22 0°; O3-B4-C6-N7 0°; N8-N9-C10-F11 68°	3.35
4	C1-C2-O3-B4 -125°; C2-O3-B4-O5 162°; O3-B4-O5-H22 -178°; O3-B4-C6-N7 148°; N8-N9-C10-F11 120°	7.43
5	C1-C2-O3-B4 100°; C2-O3-B4-O5 177°; O3-B4-O5-H22 171°; O3-B4-C6-N7 -45°; N8-N9-C10-F11 121°	7.77

### CCOB(O)c1noc(Cl)n1

conformer	shape	energy above the lowest (kcal/mol)
1	C1-C2-O3-B4 -121°; C2-O3-B4-O5 -1°; O3-B4-O5-H17 180°; O3-B4-C6-N7 179°	0.00
2	C1-C2-O3-B4 -137°; C2-O3-B4-O5 -180°; O3-B4-O5-H17 -179°; O3-B4-C6-N7 -3°; hydrogen bond O5-H···N11 2.29 Å	1.44
3	C1-C2-O3-B4 179°; C2-O3-B4-O5 -179°; O3-B4-O5-H17 -180°; O3-B4-C6-N7 -180°	2.05
4	C1-C2-O3-B4 -177°; C2-O3-B4-O5 0°; O3-B4-O5-H17 0°; O3-B4-C6-N7 2°	4.17

### CCOB(O)c1nsc(C(=O)O)n1

conformer	shape	energy above the lowest (kcal/mol)
1	C1-C2-O3-B4 180°; C2-O3-B4-O5 -180°; O3-B4-O5-H19 -180°; O3-B4-C6-N7 180°; S8-C9-C10-O11 0°; hydrogen bond O5-H···N7 2.29 Å; hydrogen bond O12-H···N13 2.15 Å	0.00
2	C1-C2-O3-B4 -176°; C2-O3-B4-O5 179°; O3-B4-O5-H19 -180°; O3-B4-C6-N7 -3°; S8-C9-C10-O11 0°; hydrogen bond O12-H···N13 2.18 Å	0.15
3	C1-C2-O3-B4 -177°; C2-O3-B4-O5 179°; O3-B4-O5-H19 -179°; O3-B4-C6-N7 -3°; S8-C9-C10-O11 0°; hydrogen bond O5-H···N13 2.28 Å	0.47
4	C1-C2-O3-B4 -179°; C2-O3-B4-O5 0°; O3-B4-O5-H19 0°; O3-B4-C6-N7 0°; S8-C9-C10-O11 0°; hydrogen bond O12-H···N13 2.12 Å	1.58